## Computed heats of reaction (gas phase, 298.15 K, machine-learned potential, ±3 kJ/mol)

reaction: reaction enthalpy (kJ/mol); ΔG (kJ/mol); log10 K
- COOCC=CCc1ccccc1 + hydrogen ([H][H]) -> methanol (CO) + OCC=CCc1ccccc1: -280; -297; 52.1
- COOCC=CCc1ccccc1 + hydrogen ([H][H]) -> COOCCCCc1ccccc1: -119; -83; 14.6
- COOCC=CCc1ccccc1 + methane (C) -> CC=CCc1ccccc1 + COOC: 22; 10; -1.8
- COOCC=CCc1ccccc1 + chlorine (ClCl) -> COOCC=CCc1cccc(Cl)c1 + hydrogen chloride (Cl): -124; -121; 21.2
- COOCC=CCc1ccccc1 + chlorine (ClCl) -> COOCC=CC(Cl)c1ccccc1 + hydrogen chloride (Cl): -117; -114; 20.0
- COOCC=CCc1ccccc1 + water (O) -> COOCC(O)CCc1ccccc1: -48; -1; 0.2
- COOCC=CCc1ccccc1 + hydrogen chloride (Cl) -> COOCC(Cl)CCc1ccccc1: -63; -17; 3.0
- COOCC=CCc1ccccc1 + hydrogen chloride (Cl) -> COOCCC(Cl)Cc1ccccc1: -69; -24; 4.2
- CN(C)CCCS + methane (C) -> CCN(C)C + CCS: 17; 6; -1.0
- CN(C)CCCS + chlorine (ClCl) -> CN(C)CCC(S)Cl + hydrogen chloride (Cl): -120; -119; 20.9
- CN(C)CCCS + chlorine (ClCl) -> CN(C)CC(Cl)CS + hydrogen chloride (Cl): -125; -122; 21.4
- CN(C)CCCS + methane (C) -> CCCS + trimethylamine (CN(C)C): 19; 11; -1.9
- CC(=O)C(N)C(=O)OCc1ccccc1 + chlorine (ClCl) -> CC(=O)C(N)C(=O)OCc1ccccc1Cl + hydrogen chloride (Cl): -129; -124; 21.7
- CC(=O)C(N)C(=O)OCc1ccccc1 + methylamine (CN) -> CN=C(C)C(N)C(=O)OCc1ccccc1 + water (O): 1; 6; -1.1
- CC(=O)C(N)C(=O)OCc1ccccc1 + methane (C) -> COC(=O)C(N)C(C)=O + toluene (Cc1ccccc1): 18; 3; -0.5
- CC(=O)C(N)C(=O)OCc1ccccc1 + methane (C) -> acetone (CC(C)=O) + NCC(=O)OCc1ccccc1: 11; -3; 0.6
- CC(=O)C(N)C(=O)OCc1ccccc1 + chlorine (ClCl) -> CC(=O)C(N)C(=O)OCc1cccc(Cl)c1 + hydrogen chloride (Cl): -122; -119; 20.9
- CC(=O)C(N)C(=O)OCc1ccccc1 + hydrogen ([H][H]) -> CC(O)C(N)C(=O)OCc1ccccc1: -78; -37; 6.5
- CC(=O)C(N)C(=O)OCc1ccccc1 + water (O) -> CC(=O)C(N)C(=O)O + benzyl alcohol (OCc1ccccc1): 8; -2; 0.3
- CC(=O)C(N)C(=O)OCc1ccccc1 + water (O) -> CC(O)(O)C(N)C(=O)OCc1ccccc1: -34; 19; -3.3